# Calculated effects of one substituent (isolated molecules, 298.15 K, ±2 kJ/mol)

## Bond dissociation enthalpy

substituent,molecule,product,bond dissociation enthalpy (kJ/mol)
hydroxymethyl,C[Si](C)(C)CC(O)CO,C[Si](C)(C)C[CH]CO + [OH],401.7
4-fluorophenyl,C[Si](C)(C)CC(O)c1ccc(F)cc1,C[Si](C)(C)C[CH]c1ccc(F)cc1 + [OH],342.8
hydroxy,C[Si](C)(C)CC(O)O,C[Si](C)(C)C[CH]O + [OH],416.7
H,C[Si](C)(C)CCO,[CH2]C[Si](C)(C)C + [OH],383.6
cyano,C[Si](C)(C)CC(O)C#N,C[Si](C)(C)C[CH]C#N + [OH],341.7
dihydroxyboryl,C[Si](C)(C)CC(O)B(O)O,C[Si](C)(C)C[CH]B(O)O + [OH],350.6
4-aminophenyl,C[Si](C)(C)CC(O)c1ccc(N)cc1,C[Si](C)(C)C[CH]c1ccc(N)cc1 + [OH],342.4

substituent,molecule,product,bond dissociation enthalpy (kJ/mol)
methylsulfinyl,CS(=O)c1ccc(S)[nH]1,CS(=O)c1c[c]c(S)[nH]1 + [H],501.1
tert-butyl,CC(C)(C)c1ccc(S)[nH]1,CC(C)(C)c1c[c]c(S)[nH]1 + [H],497.8
hydroxymethyl,OCc1ccc(S)[nH]1,OCc1c[c]c(S)[nH]1 + [H],501.9
cyclopropyl,Sc1ccc(C2CC2)[nH]1,Sc1[c]cc(C2CC2)[nH]1 + [H],500.9
carbamoyl,NC(=O)c1ccc(S)[nH]1,NC(=O)c1c[c]c(S)[nH]1 + [H],502.1
isopropyl,CC(C)c1ccc(S)[nH]1,CC(C)c1c[c]c(S)[nH]1 + [H],501.0
acetamido,CC(=O)Nc1ccc(S)[nH]1,CC(=O)Nc1c[c]c(S)[nH]1 + [H],502.3
bromo,Sc1ccc(Br)[nH]1,Sc1[c]cc(Br)[nH]1 + [H],501.6
H,Sc1ccc[nH]1,Sc1[c]cc[nH]1 + [H],501.7

## Proton affinity

substituent,molecule,product,proton affinity (kJ/mol)
hydroxy,CN(C)c1ncccc1O,CN(C)c1[nH+]cccc1O,956.4
formyl,CN(C)c1ncccc1C=O,CN(C)c1[nH+]cccc1C=O,946.4
methoxy,COc1cccnc1N(C)C,COc1ccc[nH+]c1N(C)C,981.1
hydroxymethyl,CN(C)c1ncccc1CO,CN(C)c1[nH+]cccc1CO,965.4
dimethylamino,CN(C)c1cccnc1N(C)C,CN(C)c1ccc[nH+]c1N(C)C,984.0
methyl,Cc1cccnc1N(C)C,Cc1ccc[nH+]c1N(C)C,972.3
carboxy,CN(C)c1ncccc1C(=O)O,CN(C)c1[nH+]cccc1C(=O)O,945.3
cyano,CN(C)c1ncccc1C#N,CN(C)c1[nH+]cccc1C#N,925.4
benzyl,CN(C)c1ncccc1Cc1ccccc1,CN(C)c1[nH+]cccc1Cc1ccccc1,977.7
isopropyl,CC(C)c1cccnc1N(C)C,CC(C)c1ccc[nH+]c1N(C)C,975.1
trifluoromethyl,CN(C)c1ncccc1C(F)(F)F,CN(C)c1[nH+]cccc1C(F)(F)F,941.7
nitro,CN(C)c1ncccc1[N+](=O)[O-],CN(C)c1[nH+]cccc1[N+](=O)[O-],919.2
methoxycarbonyl,COC(=O)c1cccnc1N(C)C,COC(=O)c1ccc[nH+]c1N(C)C,964.0
chloro,CN(C)c1ncccc1Cl,CN(C)c1[nH+]cccc1Cl,945.9
phenyl,CN(C)c1ncccc1-c1ccccc1,CN(C)c1[nH+]cccc1-c1ccccc1,978.6
vinyl,C=Cc1cccnc1N(C)C,C=Cc1ccc[nH+]c1N(C)C,968.7
amino,CN(C)c1ncccc1N,CN(C)c1[nH+]cccc1N,970.2
acetamido,CC(=O)Nc1cccnc1N(C)C,CC(=O)Nc1ccc[nH+]c1N(C)C,951.3
ethynyl,C#Cc1cccnc1N(C)C,C#Cc1ccc[nH+]c1N(C)C,961.4
tert-butyl,CN(C)c1ncccc1C(C)(C)C,CN(C)c1[nH+]cccc1C(C)(C)C,958.9
methylsulfonyl,CN(C)c1ncccc1S(C)(=O)=O,CN(C)c1[nH+]cccc1S(C)(=O)=O,920.9
mercapto,CN(C)c1ncccc1S,CN(C)c1[nH+]cccc1S,947.5
cyclopropyl,CN(C)c1ncccc1C1CC1,CN(C)c1[nH+]cccc1C1CC1,977.7
acetoxy,CC(=O)Oc1cccnc1N(C)C,CC(=O)Oc1ccc[nH+]c1N(C)C,967.5
carbamoyl,CN(C)c1ncccc1C(N)=O,CN(C)c1[nH+]cccc1C(N)=O,954.1
acetyl,CC(=O)c1cccnc1N(C)C,CC(=O)c1ccc[nH+]c1N(C)C,948.2
bromo,CN(C)c1ncccc1Br,CN(C)c1[nH+]cccc1Br,945.9
fluoro,CN(C)c1ncccc1F,CN(C)c1[nH+]cccc1F,948.7
aminomethyl,CN(C)c1ncccc1CN,CN(C)c1[nH+]cccc1CN,976.8
ethyl,CCc1cccnc1N(C)C,CCc1ccc[nH+]c1N(C)C,975.4
H,CN(C)c1ccccn1 (2-dimethylaminopyridine),CN(C)c1cccc[nH+]1,974.7
methylthio,CSc1cccnc1N(C)C,CSc1ccc[nH+]c1N(C)C,960.8